# Bond dissociation enthalpies, computed (isolated molecules, 298.15 K, from a machine-learned potential, ±1.9 kJ/mol)

## CC=CN(C)CO

bond: radicals formed; bond dissociation enthalpy (kJ/mol)
C-H: C[C]=CN(C)CO + [H]; 453.2
C-H: CC=[C]N(C)CO + [H]; 446.1
O-H: CC=CN(C)C[O] + [H]; 440.1
C-C: [CH3] + [CH]=CN(C)CO; 420.6
C-N: [CH]=CC + C[N]CO; 398.6
C-H: CC=CN(C)[CH]O + [H]; 387.8
C-H: [CH2]N(C=CC)CO + [H]; 385.8
C-O: [CH2]N(C)C=CC + [OH]; 371.3
C-H: [CH2]C=CN(C)CO + [H]; 352.0
C-N: CC=C[N]C + [CH2]O; 285.7
C-N: CC=C[N]CO + [CH3]; 284.1

## CCCN(C)C=CSC

C-H: CCCN(C)[C]=CSC + [H]; 437.7
C-H: CCCN(C)C=[C]SC + [H]; 428.4
C-H: [CH2]CCN(C)C=CSC + [H]; 424.6
C-H: C[CH]CN(C)C=CSC + [H]; 413.9
C-N: CCC[N]C + [CH]=CSC; 401.5
C-H: [CH2]SC=CN(C)CCC + [H]; 392.0
C-H: CC[CH]N(C)C=CSC + [H]; 385.9
C-H: [CH2]N(C=CSC)CCC + [H]; 379.3
C-C: [CH3] + [CH2]CN(C)C=CSC; 377.0
C-S: [CH]=CN(C)CCC + C[S]; 363.0
C-C: [CH2]C + [CH2]N(C)C=CSC; 334.2
C-N: [CH2]CC + C[N]C=CSC; 269.9
C-N: CCC[N]C=CSC + [CH3]; 263.8
C-S: CCCN(C)C=C[S] + [CH3]; 240.4

## CCN(C)C=CCN

C-H: CCN(C)C=[C]CN + [H]; 464.6
C-H: CCN(C)[C]=CCN + [H]; 445.7
C-H: [CH2]CN(C)C=CCN + [H]; 425.8
N-H: CCN(C)C=CC[NH] + [H]; 420.0
C-N: CC[N]C + [CH]=CCN; 398.2
C-C: [CH]=CN(C)CC + [CH2]N; 395.0
C-H: [CH2]N(C=CCN)CC + [H]; 380.1
C-H: C[CH]N(C)C=CCN + [H]; 378.5
C-C: [CH3] + [CH2]N(C)C=CCN; 335.8
C-H: CCN(C)C=C[CH]N + [H]; 328.7
C-N: [CH2]C=CN(C)CC + [NH2]; 289.7
C-N: [CH2]C + C[N]C=CCN; 283.9
C-N: CC[N]C=CCN + [CH3]; 283.9

## CN(C)C=CBr

C-H: CN(C)C=[C]Br + [H]; 460.2
C-H: CN(C)[C]=CBr + [H]; 425.2
C-N: C[N]C + [CH]=CBr; 392.6
C-H: [CH2]N(C)C=CBr + [H]; 382.4
C-Br: [CH]=CN(C)C + [Br]; 336.5
C-N: [CH3] + C[N]C=CBr; 279.0

## CN(C)C=CCF

C-H: CN(C)C=[C]CF + [H]; 466.3
C-H: CN(C)[C]=CCF + [H]; 449.2
C-C: [CH]=CN(C)C + [CH2]F; 436.8
C-N: C[N]C + [CH]=CCF; 407.7
C-F: [CH2]C=CN(C)C + [F]; 406.8
C-H: [CH2]N(C)C=CCF + [H]; 381.0
C-H: CN(C)C=C[CH]F + [H]; 354.2
C-N: [CH3] + C[N]C=CCF; 288.6

## CN(C)C=CP(C)C

C-H: CN(C)[C]=CP(C)C + [H]; 445.8
C-H: CN(C)C=[C]P(C)C + [H]; 429.8
C-H: [CH2]P(C)C=CN(C)C + [H]; 407.0
C-N: C[N]C + [CH]=CP(C)C; 404.6
C-H: [CH2]N(C)C=CP(C)C + [H]; 380.3
C-P: [CH]=CN(C)C + C[P]C; 367.7
C-P: C[P]C=CN(C)C + [CH3]; 289.7
C-N: [CH3] + C[N]C=CP(C)C; 285.0

## CN(C)C=CS(C)=O

C-H: CN(C)C=[C]S(C)=O + [H]; 451.5
C-H: CN(C)[C]=CS(C)=O + [H]; 450.4
C-H: [CH2]S(=O)C=CN(C)C + [H]; 428.4
C-N: C[N]C + [CH]=CS(C)=O; 408.5
C-H: [CH2]N(C)C=CS(C)=O + [H]; 382.4
C-N: [CH3] + C[N]C=CS(C)=O; 297.2
C-S: [CH]=CN(C)C + C[S]=O; 284.3
C-S: CN(C)C=C[S]=O + [CH3]; 205.7

## CN(C)C=C[N+](=O)[O-]

C-H: CN(C)C=[C][N+](=O)[O-] + [H]; 491.7
C-H: CN(C)[C]=C[N+](=O)[O-] + [H]; 446.8
C-N: C[N]C + [CH]=C[N+](=O)[O-]; 433.2
C-H: [CH2]N(C)C=C[N+](=O)[O-] + [H]; 382.6
C-N: [CH]=CN(C)C + O=[N+][O-]; 323.4
C-N: [CH3] + C[N]C=C[N+](=O)[O-]; 309.7